Electron affinities of radicals (calculated, isolated molecules, 298.15 K, machine-learned potential, ±0.5 kcal/mol)

radical: anion, electron affinity (kcal/mol)
CC(C)C=C=CCc1ccc([NH])cc1: CC(C)C=C=CCc1ccc([NH-])cc1, 38.4
CC(C)CC=C=CCC[O]: CC(C)CC=C=CCC[O-], 47.6